## Vibrations, computed (gas phase, harmonic)

### CC(=O)[C@@]1(NC(=O)[C@H](C)/C=N/c2cccc(N)c2)C[C@H](P(C)C)C1, C18H26N3O2P

Vibrational wavenumbers, cm⁻¹: 19, 28, 44, 50, 51, 59, 70, 89, 98, 103, 115, 122, 155, 162, 178, 186, 191, 213, 222, 227, 231, 240, 245, 273, 293, 312, 326, 358, 363, 376, 386, 392, 464, 470, 480, 529, 539, 544, 564, 599, 608, 630, 660, 672, 693, 700, 704, 734, 736, 771, 782, 806, 816, 822, 836, 873, 874, 876, 894, 912, 928, 954, 964, 966, 976, 980, 984, 992, 1004, 1013, 1028, 1043, 1082, 1090, 1097, 1104, 1117, 1133, 1144, 1146, 1177, 1200, 1231, 1240, 1264, 1275, 1278, 1289, 1315, 1316, 1320, 1331, 1338, 1345, 1349, 1362, 1379, 1391, 1414, 1462, 1466, 1468, 1469, 1477, 1480, 1486, 1487, 1498, 1500, 1507, 1529, 1566, 1634, 1654, 1676, 1692, 1744, 1770, 3024, 3027, 3037, 3046, 3050, 3052, 3055, 3066, 3107, 3109, 3113, 3115, 3123, 3124, 3126, 3126, 3141, 3149, 3163, 3176, 3184, 3189, 3203, 3490, 3530, 3657
Zero-point energy: 261.7 kcal/mol
Entropy at 298.15 K (vibrations below 60 cm^-1 counted as 60): 724.0 J/(mol K)
Rotational constants (GHz): 0.237, 0.190, 0.115

### CC(=O)[C@]1(NC(=O)Nc2cnnc(C)c2)CCN[C@H]2N[C@]21Cl, C13H17ClN6O2

Vibrational wavenumbers, cm⁻¹: 15, 26, 31, 52, 64, 83, 98, 129, 131, 147, 162, 177, 195, 215, 247, 262, 274, 300, 332, 336, 360, 377, 406, 416, 442, 458, 479, 491, 516, 537, 552, 562, 576, 604, 614, 630, 672, 731, 754, 768, 784, 796, 824, 858, 890, 899, 913, 940, 941, 963, 985, 996, 1016, 1022, 1030, 1048, 1066, 1076, 1094, 1096, 1110, 1131, 1172, 1195, 1210, 1214, 1230, 1234, 1252, 1267, 1297, 1337, 1340, 1346, 1379, 1396, 1399, 1403, 1417, 1433, 1460, 1478, 1489, 1491, 1492, 1496, 1498, 1506, 1539, 1556, 1596, 1642, 1734, 1777, 3034, 3048, 3055, 3058, 3101, 3114, 3126, 3140, 3155, 3159, 3178, 3182, 3194, 3473, 3544, 3576, 3622
Zero-point energy: 194.0 kcal/mol
Entropy at 298.15 K (vibrations below 60 cm^-1 counted as 60): 623.8 J/(mol K)
Rotational constants (GHz): 0.525, 0.152, 0.144